# Conformers (computed, isolated molecules, atoms numbered as in the SMILES, hydrogens last, from a machine-learned potential, ±0.004 eV)

## O[C@@H](C1CC1)[C@H](O)Cc1ccc(Cl)cc1

conformer	shape	ΔE (eV)
1	H16-O1-C2-C3 -176°; O1-C2-C3-C4 -40°; O1-C2-C6-O7 59°; C2-C6-O7-H24 -174°; C2-C6-C8-C9 177°	0.000
2	H16-O1-C2-C3 38°; O1-C2-C3-C4 -145°; O1-C2-C6-O7 -59°; C2-C6-O7-H24 51°; C2-C6-C8-C9 -171°	0.005
3	H16-O1-C2-C3 46°; O1-C2-C3-C4 -150°; O1-C2-C6-O7 179°; C2-C6-O7-H24 49°; C2-C6-C8-C9 54°	0.024
4	H16-O1-C2-C3 36°; O1-C2-C3-C4 -147°; O1-C2-C6-O7 177°; C2-C6-O7-H24 -73°; C2-C6-C8-C9 64°	0.039
5	H16-O1-C2-C3 169°; O1-C2-C3-C4 -136°; O1-C2-C6-O7 -56°; C2-C6-O7-H24 41°; C2-C6-C8-C9 -67°; hydrogen bond O7-H···O1 2.22 Å	0.079

## O[C@H]([C@H](O)Cc1ccc(Cl)cc1)[C@@H]1CO1

conformer	shape	ΔE (eV)
1	H16-O1-C2-C3 161°; O1-C2-C3-O4 -178°; C2-C3-O4-H19 -176°; C2-C3-C5-C6 -180°; C3-C5-C6-C7 -96°; hydrogen bond O1-H···O15 2.14 Å	0.000
2	H16-O1-C2-C3 159°; O1-C2-C3-O4 -59°; C2-C3-O4-H19 50°; C2-C3-C5-C6 59°; C3-C5-C6-C7 -118°; hydrogen bond O1-H···O15 2.05 Å	0.042
3	H16-O1-C2-C3 -47°; O1-C2-C3-O4 55°; C2-C3-O4-H19 -174°; C2-C3-C5-C6 175°; C3-C5-C6-C7 78°; hydrogen bond O1-H···O4 2.18 Å	0.054
4	H16-O1-C2-C3 -180°; O1-C2-C3-O4 63°; C2-C3-O4-H19 -49°; C2-C3-C5-C6 -71°; C3-C5-C6-C7 129°	0.060
5	H16-O1-C2-C3 163°; O1-C2-C3-O4 180°; C2-C3-O4-H19 175°; C2-C3-C5-C6 55°; C3-C5-C6-C7 -95°; hydrogen bond O1-H···O15 2.16 Å	0.067

## O[C@H]([C@H]1CO1)[C@H](O)Cc1ccc(Cl)cc1

conformer	shape	ΔE (eV)
1	H16-O1-C2-C3 -39°; O1-C2-C3-C4 -32°; O1-C2-C6-O7 57°; C2-C6-O7-H22 -51°; C2-C6-C8-C9 -63°; hydrogen bond O1-H···O5 2.17 Å	0.000
2	H16-O1-C2-C3 158°; O1-C2-C3-C4 87°; O1-C2-C6-O7 -50°; C2-C6-O7-H22 -79°; C2-C6-C8-C9 69°; hydrogen bond O1-H···O7 2.14 Å	0.019
3	H16-O1-C2-C3 -46°; O1-C2-C3-C4 -34°; O1-C2-C6-O7 -57°; C2-C6-O7-H22 45°; C2-C6-C8-C9 50°; hydrogen bond O1-H···O5 2.21 Å; hydrogen bond O7-H···O1 2.20 Å	0.027
4	H16-O1-C2-C3 -37°; O1-C2-C3-C4 -38°; O1-C2-C6-O7 -53°; C2-C6-O7-H22 45°; C2-C6-C8-C9 -72°; hydrogen bond O1-H···O5 2.09 Å; hydrogen bond O7-H···O1 2.13 Å	0.033
5	H16-O1-C2-C3 162°; O1-C2-C3-C4 89°; O1-C2-C6-O7 -53°; C2-C6-O7-H22 177°; C2-C6-C8-C9 179°; hydrogen bond O1-H···O7 2.12 Å	0.042

## O[C@H]([C@@H](O)Cc1ccc(Cl)cc1)[C@H]1CO1

conformer	shape	ΔE (eV)
1	H16-O1-C2-C3 33°; O1-C2-C3-O4 -50°; C2-C3-O4-H19 -53°; C2-C3-C5-C6 65°; C3-C5-C6-C7 -100°; hydrogen bond O1-H···O4 2.15 Å; hydrogen bond O4-H···O15 2.03 Å	0.000
2	H16-O1-C2-C3 34°; O1-C2-C3-O4 -49°; C2-C3-O4-H19 -58°; C2-C3-C5-C6 175°; C3-C5-C6-C7 -98°; hydrogen bond O1-H···O4 2.12 Å; hydrogen bond O4-H···O15 2.08 Å	0.052
3	H16-O1-C2-C3 81°; O1-C2-C3-O4 53°; C2-C3-O4-H19 -40°; C2-C3-C5-C6 -47°; C3-C5-C6-C7 -65°; hydrogen bond O1-H···O15 2.19 Å; hydrogen bond O4-H···O1 2.17 Å	0.053
4	H16-O1-C2-C3 179°; O1-C2-C3-O4 57°; C2-C3-O4-H19 -46°; C2-C3-C5-C6 -50°; C3-C5-C6-C7 121°; hydrogen bond O4-H···O1 2.19 Å	0.068
5	H16-O1-C2-C3 86°; O1-C2-C3-O4 46°; C2-C3-O4-H19 -38°; C2-C3-C5-C6 72°; C3-C5-C6-C7 -120°; hydrogen bond O1-H···O15 2.09 Å; hydrogen bond O4-H···O1 2.07 Å	0.086

## O[C@@H]([C@H]1CO1)[C@H](O)Cc1ccc(Cl)cc1

conformer	shape	ΔE (eV)
1	H16-O1-C2-C3 -35°; O1-C2-C3-C4 -35°; O1-C2-C6-O7 175°; C2-C6-O7-H22 -76°; C2-C6-C8-C9 63°; hydrogen bond O1-H···O5 2.09 Å	0.000
2	H16-O1-C2-C3 -38°; O1-C2-C3-C4 -33°; O1-C2-C6-O7 178°; C2-C6-O7-H22 -176°; C2-C6-C8-C9 180°; hydrogen bond O1-H···O5 2.11 Å	0.007
3	H16-O1-C2-C3 48°; O1-C2-C3-C4 -126°; O1-C2-C6-O7 -57°; C2-C6-O7-H22 48°; C2-C6-C8-C9 -61°; hydrogen bond O7-H···O1 2.22 Å	0.023
4	H16-O1-C2-C3 45°; O1-C2-C3-C4 -125°; O1-C2-C6-O7 -63°; C2-C6-O7-H22 51°; C2-C6-C8-C9 57°	0.039
5	H16-O1-C2-C3 51°; O1-C2-C3-C4 -133°; O1-C2-C6-O7 -178°; C2-C6-O7-H22 -177°; C2-C6-C8-C9 -180°	0.050

## O[C@H](Cc1ccccc1)[C@H](O)CC(F)(F)F

conformer	shape	ΔE (eV)
1	H17-O1-C2-C3 69°; O1-C2-C3-C4 174°; C2-C3-C4-C5 -74°; O1-C2-C10-O11 62°; C2-C10-O11-H27 -173°	0.000
2	H17-O1-C2-C3 -54°; O1-C2-C3-C4 63°; C2-C3-C4-C5 -98°; O1-C2-C10-O11 -174°; C2-C10-O11-H27 176°	0.036
3	H17-O1-C2-C3 169°; O1-C2-C3-C4 -76°; C2-C3-C4-C5 -116°; O1-C2-C10-O11 -55°; C2-C10-O11-H27 172°; hydrogen bond O1-H···O11 2.13 Å	0.043
4	H17-O1-C2-C3 -60°; O1-C2-C3-C4 62°; C2-C3-C4-C5 -97°; O1-C2-C10-O11 -55°; C2-C10-O11-H27 42°; hydrogen bond O11-H···O1 2.13 Å	0.067
5	H17-O1-C2-C3 -58°; O1-C2-C3-C4 59°; C2-C3-C4-C5 -94°; O1-C2-C10-O11 -52°; C2-C10-O11-H27 46°; hydrogen bond O11-H···O1 2.11 Å	0.069